# Reaction thermochemistry, computed (gas phase, 298.15 K, ±0.6 kcal/mol)

reaction: reaction enthalpy (kcal/mol); Gibbs energy of reaction (kcal/mol)
Nc1cccnn1 + O[N+](=O)[O-] (nitric acid) → Nc1nnccc1[N+](=O)[O-] + O (water): -28.6; -27.5
Nc1cccnn1 + O[N+](=O)[O-] (nitric acid) → Nc1ccc([N+](=O)[O-])nn1 + O (water): -27.3; -26.1
Nc1cccnn1 + ClCl (chlorine) → Nc1cc(Cl)cnn1 + Cl (hydrogen chloride): -28.6; -28.2
Nc1cccnn1 + ClCl (chlorine) → Nc1ccc(Cl)nn1 + Cl (hydrogen chloride): -28.9; -28.5